## Bond dissociation enthalpy by substituent (computed, isolated molecules, 298.15 K, ±0.02 eV)

substituent: molecule | product | bond dissociation enthalpy (eV)
methylthio: CSC(O)NC(=O)c1ccccc1 | CSC([NH])O + O=[C]c1ccccc1 | 4.110
methylsulfonyl: CS(=O)(=O)C(O)NC(=O)c1ccccc1 | CS(=O)(=O)C([NH])O + O=[C]c1ccccc1 | 4.132
chloro: O=C(NC(O)Cl)c1ccccc1 | O=[C]c1ccccc1 + [NH]C(O)Cl | 4.150
formyl: O=CC(O)NC(=O)c1ccccc1 | [NH]C(O)C=O + O=[C]c1ccccc1 | 4.205
ethyl: CCC(O)NC(=O)c1ccccc1 | CCC([NH])O + O=[C]c1ccccc1 | 4.268
vinyl: C=CC(O)NC(=O)c1ccccc1 | C=CC([NH])O + O=[C]c1ccccc1 | 4.271
fluoro: O=C(NC(O)F)c1ccccc1 | O=[C]c1ccccc1 + [NH]C(O)F | 4.278
hydroxymethyl: O=C(NC(O)CO)c1ccccc1 | O=[C]c1ccccc1 + [NH]C(O)CO | 4.336